# Effects of one substituent, calculated (isolated molecules, 298.15 K, ±0.5 kcal/mol)

## Bond dissociation enthalpy

substituent     molecule         product                     bond dissociation enthalpy (kcal/mol)
ethyl           CCCCF            [CH2]CC + [CH2]F            91.9
isopropyl       CC(C)CCF         [CH2]C(C)C + [CH2]F         91.2
H               CCF              [CH3] + [CH2]F              92.8
benzyl          FCCCc1ccccc1     [CH2]F + [CH2]Cc1ccccc1     93.0
trimethylsilyl  C[Si](C)(C)CCF   [CH2][Si](C)(C)C + [CH2]F   89.9
4-chlorophenyl  FCCc1ccc(Cl)cc1  [CH2]F + [CH2]c1ccc(Cl)cc1  79.5
4-methylphenyl  Cc1ccc(CCF)cc1   [CH2]c1ccc(C)cc1 + [CH2]F   79.8
methylsulfinyl  CS(=O)CCF        [CH2]S(C)=O + [CH2]F        91.1
ethynyl         C#CCCF           C#C[CH2] + [CH2]F           80.7
phosphonooxy    O=P(O)(O)OCCF    [CH2]OP(=O)(O)O + [CH2]F    92.7
2-hydroxyethyl  OCCCCF           [CH2]CCO + [CH2]F           92.4
azido           [N-]=[N+]=NCCF   [CH2]N=[N+]=[N-] + [CH2]F   83.1

## Proton affinity

substituent     molecule                           product                                proton affinity (kcal/mol)
methoxy         CCc1cccc(S(=O)(=O)NCOC)c1          CCc1cccc(S(=O)(=[OH+])NCOC)c1          205.1
formyl          CCc1cccc(S(=O)(=O)NCC=O)c1         CCc1cccc(S(=O)(=[OH+])NCC=O)c1         204.3
dimethylamino   CCc1cccc(S(=O)(=O)NCN(C)C)c1       CCc1cccc(S(=O)(=[OH+])NCN(C)C)c1       203.8
cyano           CCc1cccc(S(=O)(=O)NCC#N)c1         CCc1cccc(S(=O)(=[OH+])NCC#N)c1         192.4
mercapto        CCc1cccc(S(=O)(=O)NCS)c1           CCc1cccc(S(=O)(=[OH+])NCS)c1           196.1
H               CCc1cccc(S(=O)(=O)NC)c1            CCc1cccc(S(=O)(=[OH+])NC)c1            200.1
hydroxy         CCc1cccc(S(=O)(=O)NCO)c1           CCc1cccc(S(=O)(=[OH+])NCO)c1           200.3
methylsulfonyl  CCc1cccc(S(=O)(=O)NCS(C)(=O)=O)c1  CCc1cccc(S(=O)(=[OH+])NCS(C)(=O)=O)c1  205.6
ethynyl         C#CCNS(=O)(=O)c1cccc(CC)c1         C#CCNS(=O)(=[OH+])c1cccc(CC)c1         197.8
ethyl           CCCNS(=O)(=O)c1cccc(CC)c1          CCCNS(=O)(=[OH+])c1cccc(CC)c1          202.3
isopropyl       CCc1cccc(S(=O)(=O)NCC(C)C)c1       CCc1cccc(S(=O)(=[OH+])NCC(C)C)c1       202.8
vinyl           C=CCNS(=O)(=O)c1cccc(CC)c1         C=CCNS(=O)(=[OH+])c1cccc(CC)c1         200.7